# Bond strengths, computed (gas phase, 298.15 K, ±0.5 kcal/mol)

## CC(=O)NCNC(=O)NCC(N)=O

bond,radicals formed,bond dissociation enthalpy (kcal/mol)
N-H,CC(=O)NCNC(=O)NCC([NH])=O + hydrogen atom ([H]),113.8
N-H,CC(=O)[N]CNC(=O)NCC(N)=O + hydrogen atom ([H]),110.1
N-H,CC(=O)NC[N]C(=O)NCC(N)=O + hydrogen atom ([H]),106.9
N-H,CC(=O)NCNC(=O)[N]CC(N)=O + hydrogen atom ([H]),104.4
C-N,CC(=O)NCNC(=O)NC[C]=O + amino radical ([NH2]),102.1
C-N,acetyl radical (C[C]=O) + [NH]CNC(=O)NCC(N)=O,99.9
C-N,CC(=O)NC[NH] + NC(=O)CN[C]=O,98.9
C-H,[CH2]C(=O)NCNC(=O)NCC(N)=O + hydrogen atom ([H]),98.3
C-N,CC(=O)NCN[C]=O + [NH]CC(N)=O,95.7
C-N,CC([NH])=O + [CH2]NC(=O)NCC(N)=O,94.7
C-H,CC(=O)N[CH]NC(=O)NCC(N)=O + hydrogen atom ([H]),94.0
C-N,CC(=O)NCNC([NH])=O + [CH2]C(N)=O,90.5
C-N,[CH2]NC(C)=O + [NH]C(=O)NCC(N)=O,90.3
C-C,methyl radical ([CH3]) + NC(=O)CNC(=O)NCN[C]=O,89.8
C-H,CC(=O)NCNC(=O)N[CH]C(N)=O + hydrogen atom ([H]),84.7
C-C,[CH2]NC(=O)NCNC(C)=O + N[C]=O,82.9

## C=CCC(N)(O)CC(=O)O

bond,radicals formed,bond dissociation enthalpy (kcal/mol)
O-H,C=CCC(N)(O)CC([O])=O + hydrogen atom ([H]),111.2
C-H,[CH]=CCC(N)(O)CC(=O)O + hydrogen atom ([H]),111.2
C-O,C=CCC(N)(O)C[C]=O + hydroxyl radical ([OH]),110.6
O-H,C=CCC(N)([O])CC(=O)O + hydrogen atom ([H]),109.1
C-H,C=[C]CC(N)(O)CC(=O)O + hydrogen atom ([H]),108.5
N-H,C=CCC([NH])(O)CC(=O)O + hydrogen atom ([H]),104.0
C-C,vinyl radical ([CH]=C) + [CH2]C(N)(O)CC(=O)O,102.3
C-H,C=CCC(N)(O)[CH]C(=O)O + hydrogen atom ([H]),96.3
C-C,[CH2]C(N)(O)CC=C + O=[C]O,96.1
C-O,C=CC[C](N)CC(=O)O + hydroxyl radical ([OH]),95.8
C-N,C=CC[C](O)CC(=O)O + amino radical ([NH2]),89.1
C-H,C=C[CH]C(N)(O)CC(=O)O + hydrogen atom ([H]),87.1
C-C,C=CC[C](N)O + [CH2]C(=O)O,84.1
C-C,allyl radical ([CH2]C=C) + N[C](O)CC(=O)O,71.3

## O=C(O)CC(=O)CC1CC1

bond,radicals formed,bond dissociation enthalpy (kcal/mol)
O-H,[O]C(=O)CC(=O)CC1CC1 + hydrogen atom ([H]),110.4
C-H,O=C(O)CC(=O)CC1[CH]C1 + hydrogen atom ([H]),109.1
C-O,O=[C]CC(=O)CC1CC1 + hydroxyl radical ([OH]),109.1
C-H,O=C(O)CC(=O)C[C]1CC1 + hydrogen atom ([H]),106.2
C-C,[CH2]C(=O)CC(=O)O + [CH]1CC1,93.1
C-H,O=C(O)[CH]C(=O)CC1CC1 + hydrogen atom ([H]),91.5
C-H,O=C(O)CC(=O)[CH]C1CC1 + hydrogen atom ([H]),87.1
C-C,O=[C]O + [CH2]C(=O)CC1CC1,85.8
C-C,O=[C]CC(=O)O + [CH2]C1CC1,82.5
C-C,[CH2]C(=O)O + O=[C]CC1CC1,78.4